Conformers of CS/C(=N/c1ccc(SC)cn1)[C@@]1(S)CO[C@H]2CC[C@H](O)NC[C@@H]21, calculated (gas phase, atoms numbered as in the SMILES, hydrogens last, machine-learned potential, ±0.4 kJ/mol):

| conformer | shape | ΔE (kJ/mol) |
| --- | --- | --- |
| 1 | C1-S2-C3-N4 -3°; C3-N4-C5-C6 131°; C7-C8-S9-C10 -84°; S2-C3-C13-S14 136°; C3-C13-S14-H34 -61° | 0.00 |
| 2 | C1-S2-C3-N4 7°; C3-N4-C5-C6 -117°; C7-C8-S9-C10 75°; S2-C3-C13-S14 -156°; C3-C13-S14-H34 -68° | 6.40 |
| 3 | C1-S2-C3-N4 -5°; C3-N4-C5-C6 125°; C7-C8-S9-C10 -8°; S2-C3-C13-S14 140°; C3-C13-S14-H34 160° | 7.13 |
| 4 | C1-S2-C3-N4 -3°; C3-N4-C5-C6 128°; C7-C8-S9-C10 79°; S2-C3-C13-S14 134°; C3-C13-S14-H34 -51° | 11.09 |
| 5 | C1-S2-C3-N4 -4°; C3-N4-C5-C6 123°; C7-C8-S9-C10 -81°; S2-C3-C13-S14 140°; C3-C13-S14-H34 159° | 11.12 |